**Calculated conformers (gas phase, atoms numbered as in the SMILES, hydrogens last, ±0.4 kJ/mol)**

**CN1CO[C@@H](NN)C[C@@H]1NO**

conformer  shape                                                                                                                                    relative energy (kJ/mol)
1          O4-C5-N6-N7 -65°; C5-N6-N7-H19 -163°; C8-C9-N10-O11 163°; C9-N10-O11-H25 93°; C1 on N2 axial; N6 on C5 equatorial; N10 on C9 axial       0.0
2          O4-C5-N6-N7 -70°; C5-N6-N7-H19 -33°; C8-C9-N10-O11 57°; C9-N10-O11-H25 124°; C1 on N2 equatorial; N6 on C5 axial; N10 on C9 equatorial   12.7
3          O4-C5-N6-N7 56°; C5-N6-N7-H19 -84°; C8-C9-N10-O11 -72°; C9-N10-O11-H25 -42°; hydrogen bond O11-H···N2 2.11 Å                             18.6
4          O4-C5-N6-N7 -69°; C5-N6-N7-H19 -33°; C8-C9-N10-O11 -71°; C9-N10-O11-H25 126°; C1 on N2 equatorial; N6 on C5 axial; N10 on C9 equatorial  18.8
5          O4-C5-N6-N7 -157°; C5-N6-N7-H19 -87°; C8-C9-N10-O11 55°; C9-N10-O11-H25 125°                                                             25.5

**C=C(c1nc(C)n(C(C)=O)n1)[C@@H](O)CN(C1CCCC1)[Si](C)(C)C**

conformer  shape                                                                                                                              relative energy (kJ/mol)
1          C1-C2-C3-N4 -159°; C5-N7-C8-C9 -176°; C1-C2-C12-O13 123°; C2-C12-O13-H34 54°; C2-C12-C14-N15 57°; hydrogen bond O13-H···N4 2.04 Å  0.0
2          C1-C2-C3-N4 23°; C5-N7-C8-C9 -174°; C1-C2-C12-O13 140°; C2-C12-O13-H34 41°; C2-C12-C14-N15 -69°; hydrogen bond O13-H···N11 1.97 Å  2.3
3          C1-C2-C3-N4 -154°; C5-N7-C8-C9 -179°; C1-C2-C12-O13 116°; C2-C12-O13-H34 56°; C2-C12-C14-N15 60°; hydrogen bond O13-H···N4 2.08 Å  4.4
4          C1-C2-C3-N4 -11°; C5-N7-C8-C9 -179°; C1-C2-C12-O13 123°; C2-C12-O13-H34 162°; C2-C12-C14-N15 -176°                                 8.3
5          C1-C2-C3-N4 163°; C5-N7-C8-C9 179°; C1-C2-C12-O13 -16°; C2-C12-O13-H34 -66°; C2-C12-C14-N15 178°                                   8.6

**C=C[C@@H]1CC[C@@H](c2ccccc2)C[C@@H]1C=C**

conformer  shape                                                                                                                   relative energy (kJ/mol)
1          C1-C2-C3-C4 -119°; C5-C6-C7-C8 -119°; C13-C14-C15-C16 115°; C2 on C3 equatorial; C7 on C6 equatorial; C15 on C14 axial  0.0
2          C1-C2-C3-C4 2°; C5-C6-C7-C8 -119°; C13-C14-C15-C16 14°; C2 on C3 equatorial; C7 on C6 equatorial; C15 on C14 axial      1.1
3          C1-C2-C3-C4 -1°; C5-C6-C7-C8 61°; C13-C14-C15-C16 111°; C2 on C3 equatorial; C7 on C6 equatorial; C15 on C14 axial      1.7
4          C1-C2-C3-C4 -128°; C5-C6-C7-C8 62°; C13-C14-C15-C16 8°; C2 on C3 equatorial; C7 on C6 equatorial; C15 on C14 axial      2.7